## Conformers, computed (isolated molecules, atoms numbered as in the SMILES, hydrogens last, ±0.1 kcal/mol)

### COC/C=C\c1cccc(C#N)c1

conformer,shape,relative energy (kcal/mol)
1,C1-O2-C3-C4 -179°; O2-C3-C4-C5 92°; C4-C5-C6-C7 146°,0.00
2,C1-O2-C3-C4 178°; O2-C3-C4-C5 94°; C4-C5-C6-C7 -37°,0.38
3,C1-O2-C3-C4 64°; O2-C3-C4-C5 87°; C4-C5-C6-C7 -33°,0.83
4,C1-O2-C3-C4 73°; O2-C3-C4-C5 -140°; C4-C5-C6-C7 143°,1.03
5,C1-O2-C3-C4 -72°; O2-C3-C4-C5 141°; C4-C5-C6-C7 39°,1.03

### C=C[C@@H](O/C=C\Oc1ccccc1)OC(F)(F)F

conformer,shape,relative energy (kcal/mol)
1,C1-C2-C3-O4 15°; C2-C3-O4-C5 -166°; C3-O4-C5-C6 150°; C5-C6-O7-C8 -49°; C6-O7-C8-C9 152°,0.00
2,C1-C2-C3-O4 17°; C2-C3-O4-C5 65°; C3-O4-C5-C6 176°; C5-C6-O7-C8 -142°; C6-O7-C8-C9 -158°,0.03
3,C1-C2-C3-O4 128°; C2-C3-O4-C5 -172°; C3-O4-C5-C6 -174°; C5-C6-O7-C8 148°; C6-O7-C8-C9 158°,0.04
4,C1-C2-C3-O4 108°; C2-C3-O4-C5 57°; C3-O4-C5-C6 -153°; C5-C6-O7-C8 151°; C6-O7-C8-C9 -25°,0.65
5,C1-C2-C3-O4 103°; C2-C3-O4-C5 57°; C3-O4-C5-C6 -156°; C5-C6-O7-C8 53°; C6-O7-C8-C9 25°,1.34

### CC(=O)O[C@@H](C[S@@](C)=O)C1CCC1

conformer,shape,relative energy (kcal/mol)
1,C1-C2-O4-C5 -169°; C2-O4-C5-C6 107°; O4-C5-C6-S7 -63°; C5-C6-S7-C8 -58°; O4-C5-C10-C11 67°,0.00
2,C1-C2-O4-C5 -170°; C2-O4-C5-C6 70°; O4-C5-C6-S7 45°; C5-C6-S7-C8 169°; O4-C5-C10-C11 69°,0.04
3,C1-C2-O4-C5 179°; C2-O4-C5-C6 79°; O4-C5-C6-S7 -169°; C5-C6-S7-C8 176°; O4-C5-C10-C11 -54°,0.39
4,C1-C2-O4-C5 -178°; C2-O4-C5-C6 143°; O4-C5-C6-S7 -68°; C5-C6-S7-C8 -177°; O4-C5-C10-C11 50°,0.82
5,C1-C2-O4-C5 -178°; C2-O4-C5-C6 155°; O4-C5-C6-S7 -71°; C5-C6-S7-C8 -177°; O4-C5-C10-C11 179°,1.71

### CC(=O)O[C@@H](C[S@](C)=O)C1CCC1

conformer,shape,relative energy (kcal/mol)
1,C1-C2-O4-C5 179°; C2-O4-C5-C6 76°; O4-C5-C6-S7 59°; C5-C6-S7-C8 -173°; O4-C5-C10-C11 70°,0.00
2,C1-C2-O4-C5 179°; C2-O4-C5-C6 78°; O4-C5-C6-S7 -156°; C5-C6-S7-C8 73°; O4-C5-C10-C11 -53°,0.09
3,C1-C2-O4-C5 -170°; C2-O4-C5-C6 100°; O4-C5-C6-S7 -65°; C5-C6-S7-C8 -177°; O4-C5-C10-C11 67°,0.42
4,C1-C2-O4-C5 179°; C2-O4-C5-C6 141°; O4-C5-C6-S7 -96°; C5-C6-S7-C8 55°; O4-C5-C10-C11 71°,0.78
5,C1-C2-O4-C5 176°; C2-O4-C5-C6 137°; O4-C5-C6-S7 64°; C5-C6-S7-C8 -171°; O4-C5-C10-C11 177°,1.04

### CSc1cccc(S(=O)(=O)NCS(C)(=O)=O)c1

conformer,shape,relative energy (kcal/mol)
1,C1-S2-C3-C4 178°; C6-C7-S8-O9 -27°; C7-S8-N11-C12 96°; S8-N11-C12-S13 106°; N11-C12-S13-C14 -69°,0.00
2,C1-S2-C3-C4 -176°; C6-C7-S8-O9 165°; C7-S8-N11-C12 -85°; S8-N11-C12-S13 -114°; N11-C12-S13-C14 66°,0.07
3,C1-S2-C3-C4 -1°; C6-C7-S8-O9 156°; C7-S8-N11-C12 66°; S8-N11-C12-S13 154°; N11-C12-S13-C14 -65°,0.24
4,C1-S2-C3-C4 0°; C6-C7-S8-O9 20°; C7-S8-N11-C12 67°; S8-N11-C12-S13 144°; N11-C12-S13-C14 -64°,0.30
5,C1-S2-C3-C4 -2°; C6-C7-S8-O9 -167°; C7-S8-N11-C12 96°; S8-N11-C12-S13 105°; N11-C12-S13-C14 -70°,0.38

### C[Si](C)(C)c1ccoc1C(=O)Nc1cnc[nH]1

conformer,shape,relative energy (kcal/mol)
1,C1-Si2-C5-C6 0°; O8-C9-C10-O11 180°; C9-C10-N12-C13 -180°; C10-N12-C13-C14 180°; hydrogen bond N17-H···O11 2.05 Å,0.00
2,C1-Si2-C5-C6 60°; O8-C9-C10-O11 -179°; C9-C10-N12-C13 -180°; C10-N12-C13-C14 180°; hydrogen bond N17-H···O11 2.04 Å,3.22
3,C1-Si2-C5-C6 -118°; O8-C9-C10-O11 -180°; C9-C10-N12-C13 180°; C10-N12-C13-C14 0°,5.76